# Bond dissociation enthalpies of NCC(=O)NCF (calculated, gas phase, 298.15 K, from a machine-learned potential, ±1.8 kJ/mol)

bond,radicals formed,bond dissociation enthalpy (kJ/mol)
C-H,N[CH]C(=O)NCF + [H],345
C-C,[CH2]N + O=[C]NCF,349
C-N,[NH2] + [CH2]C(=O)NCF,353
C-N,NC[C]=O + [NH]CF,405
C-H,NCC(=O)N[CH]F + [H],412
N-H,[NH]CC(=O)NCF + [H],419
C-N,[NH]C(=O)CN + [CH2]F,430
C-F,[CH2]NC(=O)CN + [F],456
N-H,NCC(=O)[N]CF + [H],466